## Reaction enthalpies from bond strengths, computed (gas phase, 298.15 K, bond dissociation enthalpies in kJ/mol, ±2 kJ/mol)

COc1ccc2cccc(F)c2c1 + S -> Fc1cccc2ccc(S)cc12 + CO: ΔH 5 kJ/mol
  broken: C-O in COc1ccc2cccc(F)c2c1 432, S-H in S 380
  formed: C-S in Fc1cccc2ccc(S)cc12 369, O-H in CO 438

COc1ccc2cccc(O)c2c1 + CCl -> COc1ccc2cccc(OC)c2c1 + Cl: ΔH 12 kJ/mol
  broken: O-H in COc1ccc2cccc(O)c2c1 337, C-Cl in CCl 350
  formed: O-C in COc1ccc2cccc(OC)c2c1 244, H-Cl in Cl 431